Enthalpies of homolysis (computed, isolated molecules, 298.15 K, machine-learned potential, ±0.02 eV)

**O=C1OCCC1C1CO1**

| bond | radicals formed | enthalpy of homolysis (eV) |
| --- | --- | --- |
| C-H | O=C1OCC[C]1C1CO1 + [H] | 3.927 |
| C-C | O=C1[CH]CCO1 + [CH]1CO1 | 3.944 |
| C-H | O=C1O[CH]CC1C1CO1 + [H] | 4.238 |
| C-H | O=C1OC[CH]C1C1CO1 + [H] | 4.322 |
| C-H | O=C1OCCC1[C]1CO1 + [H] | 4.437 |
| C-H | O=C1OCCC1C1[CH]O1 + [H] | 4.510 |

**FC(F)(F)c1cccc2cc(C3CC3)[nH]c12**

| bond | radicals formed | enthalpy of homolysis (eV) |
| --- | --- | --- |
| N-H | FC(F)(F)c1cccc2c1[N]C(C1CC1)=C2 + [H] | 4.061 |
| C-H | FC(F)(F)c1cccc2cc([C]3CC3)[nH]c12 + [H] | 4.149 |
| C-H | FC(F)(F)c1cccc2cc(C3[CH]C3)[nH]c12 + [H] | 4.741 |
| C-C | F[C](F)F + [c]1cccc2cc(C3CC3)[nH]c12 | 4.894 |
| C-H | FC(F)(F)c1cc[c]c2cc(C3CC3)[nH]c12 + [H] | 4.909 |
| C-H | FC(F)(F)c1c[c]cc2cc(C3CC3)[nH]c12 + [H] | 4.925 |
| C-H | FC(F)(F)c1[c]ccc2cc(C3CC3)[nH]c12 + [H] | 4.960 |
| C-F | [F] + F[C](F)c1cccc2cc(C3CC3)[nH]c12 | 5.177 |
| C-H | FC(F)(F)c1cccc2[c]c(C3CC3)[nH]c12 + [H] | 5.206 |
| C-C | FC(F)(F)c1cccc2c[c][nH]c12 + [CH]1CC1 | 5.242 |